## Bond strengths, calculated (gas phase, 298.15 K, ±2 kJ/mol)

### COCC=CC=Nc1ccco1

| bond | radicals formed | bond dissociation enthalpy (kJ/mol) |
| --- | --- | --- |
| C-H | COCC=CC=Nc1[c]cco1 + hydrogen atom, [H] | 505 |
| C-H | COCC=CC=Nc1c[c]co1 + hydrogen atom, [H] | 501 |
| C-H | COCC=CC=Nc1cc[c]o1 + hydrogen atom, [H] | 497 |
| C-H | COC[C]=CC=Nc1ccco1 + hydrogen atom, [H] | 462 |
| C-C | [CH]=CCOC + [CH]=Nc1ccco1 | 459 |
| C-N | COCC=CC=[N] + [c]1ccco1 | 432 |
| C-H | COCC=C[C]=Nc1ccco1 + hydrogen atom, [H] | 422 |
| C-C | [CH2]OC + [CH]=CC=Nc1ccco1 | 412 |
| C-H | COCC=[C]C=Nc1ccco1 + hydrogen atom, [H] | 409 |
| C-H | [CH2]OCC=CC=Nc1ccco1 + hydrogen atom, [H] | 404 |
| C-O | methyl radical, [CH3] + [O]CC=CC=Nc1ccco1 | 352 |
| C-H | CO[CH]C=CC=Nc1ccco1 + hydrogen atom, [H] | 304 |
| C-O | methoxy radical, C[O] + [CH2]C=CC=Nc1ccco1 | 260 |

### CC(=O)NC1CCCCO1

| bond | radicals formed | bond dissociation enthalpy (kJ/mol) |
| --- | --- | --- |
| N-H | CC(=O)[N]C1CCCCO1 + hydrogen atom, [H] | 458 |
| C-H | CC(=O)NC1[CH]CCCO1 + hydrogen atom, [H] | 421 |
| C-H | CC(=O)NC1CC[CH]CO1 + hydrogen atom, [H] | 420 |
| C-H | CC(=O)NC1C[CH]CCO1 + hydrogen atom, [H] | 415 |
| C-H | [CH2]C(=O)NC1CCCCO1 + hydrogen atom, [H] | 412 |
| C-H | CC(=O)NC1CCC[CH]O1 + hydrogen atom, [H] | 405 |
| C-N | CC([NH])=O + [CH]1CCCCO1 | 402 |
| C-N | acetyl radical, C[C]=O + [NH]C1CCCCO1 | 398 |
| C-H | CC(=O)N[C]1CCCCO1 + hydrogen atom, [H] | 391 |
| C-C | methyl radical, [CH3] + O=[C]NC1CCCCO1 | 369 |

### OC(CS)CC1CC1

| bond | radicals formed | bond dissociation enthalpy (kJ/mol) |
| --- | --- | --- |
| C-H | OC(CS)CC1[CH]C1 + hydrogen atom, [H] | 452 |
| O-H | [O]C(CS)CC1CC1 + hydrogen atom, [H] | 445 |
| C-H | OC(CS)C[C]1CC1 + hydrogen atom, [H] | 443 |
| C-C | [CH2]C(O)CS + [CH]1CC1 | 413 |
| C-H | OC([CH]C1CC1)CS + hydrogen atom, [H] | 406 |
| C-O | hydroxyl radical, [OH] + SC[CH]CC1CC1 | 399 |
| C-H | OC([CH]S)CC1CC1 + hydrogen atom, [H] | 394 |
| C-H | O[C](CS)CC1CC1 + hydrogen atom, [H] | 391 |
| S-H | OC(C[S])CC1CC1 + hydrogen atom, [H] | 362 |
| C-C | O[CH]CS + [CH2]C1CC1 | 346 |
| C-C | O[CH]CC1CC1 + [CH2]S | 339 |
| C-S | [CH2]C(O)CC1CC1 + sulfanyl radical, [SH] | 319 |

### C=CCNCCO

| bond | radicals formed | bond dissociation enthalpy (kJ/mol) |
| --- | --- | --- |
| C-H | [CH]=CCNCCO + hydrogen atom, [H] | 465 |
| C-H | C=[C]CNCCO + hydrogen atom, [H] | 454 |
| O-H | C=CCNCC[O] + hydrogen atom, [H] | 445 |
| C-O | [CH2]CNCC=C + hydroxyl radical, [OH] | 403 |
| N-H | C=CC[N]CCO + hydrogen atom, [H] | 397 |
| C-H | C=CCNC[CH]O + hydrogen atom, [H] | 394 |
| C-C | vinyl radical, [CH]=C + [CH2]NCCO | 389 |
| C-H | C=CCN[CH]CO + hydrogen atom, [H] | 389 |
| C-N | C=CC[NH] + [CH2]CO | 357 |
| C-C | [CH2]NCC=C + [CH2]O | 340 |
| C-H | C=C[CH]NCCO + hydrogen atom, [H] | 335 |
| C-N | allyl radical, [CH2]C=C + [NH]CCO | 285 |

### CC(=O)Nc1cccc(OCO)c1

| bond | radicals formed | bond dissociation enthalpy (kJ/mol) |
| --- | --- | --- |
| C-H | CC(=O)Nc1cc[c]c(OCO)c1 + hydrogen atom, [H] | 478 |
| C-H | CC(=O)Nc1[c]ccc(OCO)c1 + hydrogen atom, [H] | 477 |
| C-H | CC(=O)Nc1c[c]cc(OCO)c1 + hydrogen atom, [H] | 472 |
| C-N | CC([NH])=O + OCOc1c[c]ccc1 | 459 |
| C-H | CC(=O)Nc1[c]c(OCO)ccc1 + hydrogen atom, [H] | 455 |
| O-H | CC(=O)Nc1cccc(OC[O])c1 + hydrogen atom, [H] | 441 |
| C-O | CC(=O)Nc1c[c]ccc1 + [O]CO | 419 |
| C-H | [CH2]C(=O)Nc1cccc(OCO)c1 + hydrogen atom, [H] | 410 |
| C-O | [CH2]Oc1cccc(NC(C)=O)c1 + hydroxyl radical, [OH] | 410 |
| C-H | CC(=O)Nc1cccc(O[CH]O)c1 + hydrogen atom, [H] | 404 |
| N-H | CC(=O)[N]c1cccc(OCO)c1 + hydrogen atom, [H] | 401 |
| C-C | methyl radical, [CH3] + O=[C]Nc1cccc(OCO)c1 | 368 |
| C-N | acetyl radical, C[C]=O + [NH]c1cccc(OCO)c1 | 347 |
| C-O | CC(=O)Nc1cccc([O])c1 + [CH2]O | 292 |

### NC(=O)C1CCCC1S

| bond | radicals formed | bond dissociation enthalpy (kJ/mol) |
| --- | --- | --- |
| N-H | [NH]C(=O)C1CCCC1S + hydrogen atom, [H] | 474 |
| C-N | amino radical, [NH2] + O=[C]C1CCCC1S | 420 |
| C-H | NC(=O)C1[CH]CCC1S + hydrogen atom, [H] | 411 |
| C-H | NC(=O)C1C[CH]CC1S + hydrogen atom, [H] | 411 |
| C-H | NC(=O)C1CC[CH]C1S + hydrogen atom, [H] | 404 |
| C-H | NC(=O)C1CCC[C]1S + hydrogen atom, [H] | 382 |
| C-H | NC(=O)[C]1CCCC1S + hydrogen atom, [H] | 373 |
| S-H | NC(=O)C1CCCC1[S] + hydrogen atom, [H] | 366 |
| C-C | N[C]=O + SC1[CH]CCC1 | 357 |
| C-S | NC(=O)C1[CH]CCC1 + sulfanyl radical, [SH] | 308 |